## Geometry and vibrations (computed, isolated molecules, Å, at the energy minimum)

### O=C(O)/C=C/[C@H](O)c1ccc(Cl)cc1, C10H9ClO3

Frequencies (harmonic, cm-1): 21, 32, 44, 105, 139, 149, 187, 227, 260, 272, 299, 330, 388, 414, 457, 495, 550, 596, 610, 638, 689, 697, 734, 762, 834, 843, 848, 902, 945, 965, 984, 988, 1015, 1035, 1117, 1119, 1132, 1167, 1194, 1217, 1225, 1271, 1301, 1313, 1322, 1364, 1395, 1414, 1441, 1529, 1624, 1646, 1714, 1799, 2994, 3178, 3179, 3190, 3213, 3214, 3231, 3773, 3842
Zero-point energy: 452.0 kJ/mol
Entropy at 298.15 K (vibrations below 60 cm^-1 counted as 60): 482.3 J/(mol K)
Rotational constants (GHz): 1.333, 0.232, 0.218

23
O=C(O)/C=C/[C@H](O)c1ccc(Cl)cc1 C10H9ClO3
O -0.311 -0.424 2.211
C 0.767 0.678 0.334
O -1.455 -3.433 -1.608
H -0.884 3.332 -1.005
H -3.491 -4.103 -0.876
C 2.315 2.268 -0.629
H -1.310 1.190 0.178
H 1.461 -1.056 1.347
H 3.323 2.578 -0.860
H 0.337 -1.869 -0.744
C -0.192 -1.594 0.161
H 0.081 0.282 2.728
C 0.495 -0.621 1.063
O -3.191 -3.493 -0.191
C 2.067 1.073 0.040
C -1.972 -3.065 -0.583
Cl 1.537 4.557 -1.823
C -0.066 2.693 -0.708
H -1.962 -1.883 1.279
C -1.394 -2.119 0.393
C -0.297 1.496 -0.048
C 1.243 3.067 -0.995
H 2.899 0.446 0.335

### O=C(O)/C=C\[C@H](O)c1ccc(Cl)cc1, C10H9ClO3

Frequencies (harmonic, cm-1): 25, 34, 60, 88, 133, 178, 212, 252, 304, 310, 348, 397, 414, 439, 500, 524, 559, 587, 628, 640, 664, 721, 735, 750, 822, 835, 847, 872, 913, 965, 990, 1004, 1032, 1036, 1102, 1119, 1129, 1182, 1194, 1228, 1233, 1249, 1312, 1326, 1337, 1351, 1432, 1437, 1456, 1533, 1623, 1650, 1683, 1773, 3012, 3166, 3168, 3206, 3210, 3212, 3226, 3752, 3770
Zero-point energy: 453.9 kJ/mol
Entropy at 298.15 K (vibrations below 60 cm^-1 counted as 60): 473.4 J/(mol K)
Rotational constants (GHz): 2.303, 0.218, 0.206

23
O=C(O)/C=C\[C@H](O)c1ccc(Cl)cc1 C10H9ClO3
H 1.989 4.628 -1.815
H 1.218 -2.368 -0.111
C 0.665 0.304 -0.155
H -2.829 -1.252 2.504
C -0.083 -0.805 0.542
H 2.363 0.546 -0.984
C -1.517 -2.806 1.827
H -0.068 -4.166 1.034
O 1.825 -0.224 -0.762
O 2.270 2.535 -1.006
C 0.331 -2.129 0.456
C 1.258 2.936 -1.539
H -0.665 2.577 -2.487
H 0.951 1.049 0.595
H -1.553 0.533 1.362
C -0.385 -3.135 1.097
C 0.035 2.155 -1.782
C -0.223 0.988 -1.179
H -1.144 0.480 -1.438
O 1.147 4.193 -1.999
C -1.947 -1.489 1.928
C -1.224 -0.496 1.282
Cl -2.411 -4.055 2.629

### O=C(O)C[C@H](O)/C=C/Br, C5H7BrO3

Frequencies (harmonic, cm-1): 44, 57, 75, 132, 181, 205, 254, 352, 399, 477, 504, 544, 561, 651, 682, 757, 802, 898, 905, 963, 1062, 1086, 1121, 1175, 1193, 1243, 1297, 1300, 1306, 1375, 1415, 1450, 1456, 1679, 1798, 3014, 3057, 3110, 3180, 3212, 3763, 3773
Zero-point energy: 314.1 kJ/mol
Entropy at 298.15 K (vibrations below 60 cm^-1 counted as 60): 424.5 J/(mol K)
Rotational constants (GHz): 3.628, 0.319, 0.301

16
O=C(O)C[C@H](O)/C=C/Br C5H7BrO3
H 0.469 -0.600 -1.515
H -0.414 0.701 1.101
H -1.136 -0.738 -0.815
C 0.123 -1.530 2.248
H -1.581 1.791 -3.097
C 0.336 0.189 0.487
H 1.521 -1.664 0.685
Br 0.567 -3.161 3.074
C -0.664 1.176 -1.595
C -0.264 -0.088 -0.889
C 0.724 -1.096 1.148
O 1.506 0.976 0.381
H 1.235 1.805 -0.030
O -0.375 2.295 -1.242
H -0.660 -0.990 2.758
O -1.388 0.933 -2.697

### O=C(O)C[C@H](O)/C=C/CCO, C7H12O4

Frequencies (harmonic, cm-1): 38, 40, 83, 95, 116, 152, 188, 227, 296, 313, 326, 410, 427, 439, 469, 483, 550, 600, 679, 750, 819, 875, 910, 920, 928, 1004, 1012, 1029, 1072, 1093, 1102, 1129, 1176, 1215, 1218, 1242, 1265, 1299, 1303, 1328, 1354, 1383, 1388, 1406, 1415, 1428, 1482, 1490, 1520, 1717, 1820, 3002, 3029, 3044, 3084, 3098, 3106, 3130, 3141, 3148, 3746, 3786, 3837
Zero-point energy: 503.5 kJ/mol
Entropy at 298.15 K (vibrations below 60 cm^-1 counted as 60): 458.0 J/(mol K)
Rotational constants (GHz): 1.302, 0.794, 0.573

23
O=C(O)C[C@H](O)/C=C/CCO C7H12O4
H 3.066 -0.973 0.660
H -1.955 1.280 -1.356
O 0.462 -2.442 -0.870
H -2.410 -1.724 0.141
H 0.695 0.850 -1.425
H 1.147 -2.519 1.086
C 0.546 0.907 -0.350
C -1.900 1.404 -0.277
O -2.207 -0.949 -0.402
O -2.421 0.011 1.610
H 0.546 3.455 -0.300
H 2.229 -3.099 -0.183
C -0.499 1.871 0.118
C 1.238 0.115 0.472
O -0.346 3.149 -0.482
H 1.053 0.188 1.540
H 2.506 -0.764 -1.005
H -0.148 -1.707 -0.747
C 2.182 -0.953 0.019
H -2.617 2.158 0.041
H -0.461 1.948 1.209
C 1.510 -2.323 0.071
C -2.217 0.118 0.430

### O=C(O)C[C@H](O)/C=C\CF, C6H9FO3

Frequencies (harmonic, cm-1): 21, 49, 58, 87, 152, 200, 238, 341, 376, 415, 436, 513, 542, 568, 630, 652, 687, 743, 893, 903, 982, 1002, 1013, 1061, 1069, 1112, 1133, 1172, 1222, 1251, 1276, 1289, 1300, 1373, 1377, 1414, 1430, 1452, 1470, 1515, 1722, 1799, 3024, 3052, 3057, 3106, 3109, 3164, 3184, 3763, 3786
Zero-point energy: 395.9 kJ/mol
Entropy at 298.15 K (vibrations below 60 cm^-1 counted as 60): 432.3 J/(mol K)
Rotational constants (GHz): 2.333, 0.574, 0.523

19
O=C(O)C[C@H](O)/C=C\CF C6H9FO3
H 1.996 0.827 0.745
C -2.105 1.191 -0.278
H -1.856 -0.867 0.128
O -1.977 1.827 -1.297
H 2.136 -0.118 2.240
F 3.751 -0.098 1.060
O -0.456 -0.406 -2.109
H -0.932 0.379 -2.401
C -1.241 0.035 0.140
H -0.928 0.193 1.173
H 0.458 -2.264 -0.779
O -3.069 1.454 0.618
C 2.366 -0.103 1.173
C 0.783 -1.322 -0.354
C -0.037 -0.145 -0.783
H 0.562 0.770 -0.755
H -3.585 2.189 0.262
H 2.316 -2.236 0.729
C 1.818 -1.306 0.487

### O=C(O)C[C@H](O)/C=C/Cl, C5H7ClO3

Frequencies (harmonic, cm-1): 30, 62, 115, 169, 195, 229, 308, 358, 388, 518, 558, 585, 611, 678, 740, 825, 841, 870, 915, 947, 966, 1063, 1131, 1174, 1234, 1242, 1286, 1310, 1340, 1359, 1427, 1454, 1473, 1685, 1796, 3051, 3064, 3123, 3169, 3236, 3727, 3759
Zero-point energy: 317.1 kJ/mol
Entropy at 298.15 K (vibrations below 60 cm^-1 counted as 60): 406.3 J/(mol K)
Rotational constants (GHz): 2.133, 0.715, 0.628

16
O=C(O)C[C@H](O)/C=C/Cl C5H7ClO3
O -0.417 -0.822 -1.655
O 2.120 -0.463 1.767
H -1.565 1.034 0.968
C -1.208 0.811 -0.031
H 0.487 -0.484 -1.689
C -1.099 1.782 -0.928
C 0.135 -1.170 0.688
H -1.778 -1.215 -0.238
H 2.976 -0.046 1.601
H -0.767 1.618 -1.940
Cl -1.498 3.423 -0.572
C 1.474 -0.495 0.592
C -0.866 -0.623 -0.336
H 0.297 -2.232 0.493
O 1.954 -0.044 -0.422
H -0.245 -1.073 1.703